# Effects of one substituent (computed, isolated molecules, 298.15 K, ±0.02 eV)

## Bond dissociation enthalpy

| substituent | molecule | product | bond dissociation enthalpy (eV) |
| --- | --- | --- | --- |
| tert-butyl | CC(C)(C)CC(O)COP(=O)(O)O | CC(C)(C)CC([O])COP(=O)(O)O + [H] | 4.645 |
| benzyl | O=P(O)(O)OCC(O)CCc1ccccc1 | [O]C(CCc1ccccc1)COP(=O)(O)O + [H] | 4.704 |
| methylthio | CSCC(O)COP(=O)(O)O | CSCC([O])COP(=O)(O)O + [H] | 4.704 |
| trifluoromethyl | O=P(O)(O)OCC(O)CC(F)(F)F | [O]C(COP(=O)(O)O)CC(F)(F)F + [H] | 4.706 |
| carbamoyl | NC(=O)CC(O)COP(=O)(O)O | NC(=O)CC([O])COP(=O)(O)O + [H] | 4.713 |
| H | CC(O)COP(=O)(O)O | CC([O])COP(=O)(O)O + [H] | 4.749 |
| nitro | O=[N+]([O-])CC(O)COP(=O)(O)O | [O]C(COP(=O)(O)O)C[N+](=O)[O-] + [H] | 4.830 |
| cyano | N#CCC(O)COP(=O)(O)O | N#CCC([O])COP(=O)(O)O + [H] | 4.835 |

| substituent | molecule | product | bond dissociation enthalpy (eV) |
| --- | --- | --- | --- |
| 2-furyl | CC(=O)NCSCc1ccco1 | CC(=O)NC[S] + [CH2]c1ccco1 | 2.658 |
| vinyl | C=CCSCNC(C)=O | [CH2]C=C + CC(=O)NC[S] | 2.699 |
| ethynyl | C#CCSCNC(C)=O | C#C[CH2] + CC(=O)NC[S] | 2.740 |
| 4-chlorophenyl | CC(=O)NCSCc1ccc(Cl)cc1 | CC(=O)NC[S] + [CH2]c1ccc(Cl)cc1 | 2.812 |
| 4-methoxyphenyl | COc1ccc(CSCNC(C)=O)cc1 | [CH2]c1ccc(OC)cc1 + CC(=O)NC[S] | 2.821 |
| phenyl | CC(=O)NCSCc1ccccc1 | CC(=O)NC[S] + [CH2]c1ccccc1 | 2.826 |
| 4-fluorophenyl | CC(=O)NCSCc1ccc(F)cc1 | CC(=O)NC[S] + [CH2]c1ccc(F)cc1 | 2.829 |
| cyano | CC(=O)NCSCC#N | CC(=O)NC[S] + [CH2]C#N | 2.953 |
| formyl | CC(=O)NCSCC=O | CC(=O)NC[S] + [CH2]C=O | 2.976 |
| dimethylamino | CC(=O)NCSCN(C)C | CC(=O)NC[S] + [CH2]N(C)C | 3.010 |
| amino | CC(=O)NCSCN | CC(=O)NC[S] + [CH2]N | 3.024 |
| mercapto | CC(=O)NCSCS | CC(=O)NC[S] + [CH2]S | 3.050 |
| carboxy | CC(=O)NCSCC(=O)O | CC(=O)NC[S] + [CH2]C(=O)O | 3.054 |
| acetyl | CC(=O)CSCNC(C)=O | [CH2]C(C)=O + CC(=O)NC[S] | 3.065 |
| methoxycarbonyl | COC(=O)CSCNC(C)=O | [CH2]C(=O)OC + CC(=O)NC[S] | 3.079 |
| chloro | CC(=O)NCSCCl | CC(=O)NC[S] + [CH2]Cl | 3.167 |
| acetamido | CC(=O)NCSCNC(C)=O | [CH2]NC(C)=O + CC(=O)NC[S] | 3.167 |
| cyclopropyl | CC(=O)NCSCC1CC1 | CC(=O)NC[S] + [CH2]C1CC1 | 3.184 |
| carbamoyl | CC(=O)NCSCC(N)=O | CC(=O)NC[S] + [CH2]C(N)=O | 3.194 |
| methoxy | COCSCNC(C)=O | [CH2]OC + CC(=O)NC[S] | 3.197 |
| bromo | CC(=O)NCSCBr | CC(=O)NC[S] + [CH2]Br | 3.233 |
| nitro | CC(=O)NCSC[N+](=O)[O-] | CC(=O)NC[S] + [CH2][N+](=O)[O-] | 3.259 |
| H | CSCNC(C)=O | [CH3] + CC(=O)NC[S] | 3.259 |
| methyl | CCSCNC(C)=O | [CH2]C + CC(=O)NC[S] | 3.268 |
| acetoxy | CC(=O)NCSCOC(C)=O | CC(=O)NC[S] + [CH2]OC(C)=O | 3.277 |
| fluoro | CC(=O)NCSCF | CC(=O)NC[S] + [CH2]F | 3.311 |
| hydroxy | CC(=O)NCSCO | CC(=O)NC[S] + [CH2]O | 3.317 |
| tert-butyl | CC(=O)NCSCC(C)(C)C | CC(=O)NC[S] + [CH2]C(C)(C)C | 3.320 |
| isopropyl | CC(=O)NCSCC(C)C | CC(=O)NC[S] + [CH2]C(C)C | 3.324 |
| trifluoromethyl | CC(=O)NCSCC(F)(F)F | CC(=O)NC[S] + [CH2]C(F)(F)F | 3.325 |
| benzyl | CC(=O)NCSCCc1ccccc1 | CC(=O)NC[S] + [CH2]Cc1ccccc1 | 3.335 |
| aminomethyl | CC(=O)NCSCCN | CC(=O)NC[S] + [CH2]CN | 3.339 |
| hydroxymethyl | CC(=O)NCSCCO | CC(=O)NC[S] + [CH2]CO | 3.362 |
| methylsulfonyl | CC(=O)NCSCS(C)(=O)=O | CC(=O)NC[S] + [CH2]S(C)(=O)=O | 3.486 |

## Hydration of the carbonyl group with O

| substituent | molecule | product | reaction enthalpy (eV) |
| --- | --- | --- | --- |
| aminomethyl | NCC(=O)CCl | NCC(O)(O)CCl | -0.493 |
| cyano | N#CC(=O)CCl | N#CC(O)(O)CCl | -0.444 |
| carboxy | O=C(O)C(=O)CCl | O=C(O)C(O)(O)CCl | -0.441 |
| cyanomethyl | N#CCC(=O)CCl | N#CCC(O)(O)CCl | -0.440 |
| H | O=CCCl | OC(O)CCl | -0.424 |
| allyl | C=CCC(=O)CCl | C=CCC(O)(O)CCl | -0.422 |
| methyl | CC(=O)CCl | CC(O)(O)CCl | -0.347 |
| 4-methylphenyl | Cc1ccc(C(=O)CCl)cc1 | Cc1ccc(C(O)(O)CCl)cc1 | -0.286 |
| 2-thienyl | O=C(CCl)c1cccs1 | OC(O)(CCl)c1cccs1 | -0.236 |